Calculated positions (Å) and forces (eV/Å, ±0.009), distorted molecules. Atoms in the order of the SMILES, hydrogens last

N#CCSCOc1ccccc1

Energy above the relaxed shape: 4.006 eV

atom x y z Fx Fy Fz
N1 2.358 1.811 -4.065 0.173 -5.454 5.453
C2 2.356 0.898 -3.210 -0.766 4.390 -5.447
C3 2.115 -0.275 -2.354 2.509 1.527 2.079
S4 2.503 0.427 -0.500 -1.071 -0.855 -1.965
C5 0.995 1.546 -0.291 1.691 0.415 -6.305
O6 -0.175 0.949 -0.548 -2.477 -2.033 2.331
C7 -0.736 0.187 0.545 -0.483 0.444 -4.258
C8 -0.014 0.014 1.688 -3.656 -1.008 -0.436
C9 -0.812 -0.735 2.629 5.379 1.585 0.634
C10 -1.950 -1.294 2.520 -7.690 -1.466 -5.328
C11 -2.651 -1.086 1.185 0.517 0.630 -1.477
C12 -2.057 -0.417 0.107 6.568 -0.966 11.685
H13 1.185 -0.758 -2.440 -1.407 0.108 0.037
H14 2.868 -1.064 -2.449 0.137 0.484 -0.167
H15 0.949 2.251 -1.247 1.210 -0.514 2.497
H16 1.263 1.904 0.628 -0.296 1.645 2.343
H17 0.966 0.400 1.816 0.319 -0.086 0.530
H18 -0.309 -1.036 3.462 1.550 -0.257 2.586
H19 -2.608 -1.935 3.104 1.144 0.282 0.871
H20 -3.637 -1.381 0.798 0.073 -0.671 1.539
H21 -2.469 -0.203 -0.699 -3.422 1.799 -7.204

CO[C@H]1C[C@H]1CC(=O)O

Energy above the relaxed shape: 0.280 eV

atom x y z Fx Fy Fz
C1 1.857 0.577 -1.221 -1.916 0.090 -0.341
O2 1.734 0.349 0.164 -0.278 -0.710 0.533
C3 1.107 -0.894 0.452 0.241 1.849 -0.908
C4 0.592 -1.039 1.803 -0.060 -1.506 0.649
C5 -0.390 -0.933 0.656 1.040 2.722 1.211
C6 -1.190 0.368 0.605 1.856 -0.119 -0.688
C7 -1.803 0.525 -0.754 -0.893 1.843 0.531
O8 -1.671 -0.147 -1.723 0.395 -1.034 -0.762
O9 -2.603 1.636 -0.780 0.122 -0.123 0.283
H10 2.466 -0.176 -1.698 0.306 -0.251 -0.180
H11 2.291 1.560 -1.332 0.152 0.129 -0.128
H12 0.823 0.559 -1.703 1.294 0.048 0.387
H13 1.560 -1.700 -0.073 0.285 -0.719 -0.185
H14 0.730 -2.008 2.275 -0.109 0.129 -0.067
H15 0.705 -0.233 2.487 -0.035 0.659 0.160
H16 -0.869 -1.789 0.359 -1.111 -1.813 -0.658
H17 -1.969 0.394 1.335 -0.545 0.003 0.527
H18 -0.503 1.253 0.811 -0.865 -1.055 -0.361
H19 -2.990 1.705 -1.661 0.122 -0.142 -0.006

CC(=O)CCN(C)N=O

Energy above the relaxed shape: 0.293 eV

atom x y z Fx Fy Fz
C1 2.115 1.380 1.109 1.344 4.418 -1.899
C2 0.781 1.163 0.530 -0.921 -0.953 0.076
O3 0.287 1.804 -0.374 0.323 0.106 0.139
C4 0.056 0.001 1.171 -0.338 -0.047 -0.121
C5 -1.187 -0.429 0.410 -0.029 -0.058 0.051
N6 -0.866 -1.044 -0.868 -0.002 0.016 0.019
C7 -1.193 -0.415 -2.131 0.016 -0.034 0.009
N8 -0.411 -2.285 -0.924 -0.002 -0.016 0.003
O9 -0.228 -2.814 0.171 0.004 0.006 -0.017
H10 2.144 1.468 2.162 -0.167 -0.347 1.119
H11 2.485 2.439 0.701 -0.696 -2.135 0.840
H12 2.841 0.699 0.747 0.503 -1.003 -0.186
H13 -0.219 0.309 2.184 -0.006 0.001 0.009
H14 0.739 -0.840 1.287 0.003 0.013 -0.014
H15 -1.737 -1.160 1.001 -0.015 0.005 -0.018
H16 -1.818 0.430 0.197 -0.005 0.000 0.000
H17 -0.853 -1.079 -2.919 -0.004 0.009 -0.003
H18 -2.270 -0.273 -2.214 -0.015 0.001 -0.002
H19 -0.698 0.548 -2.202 0.007 0.019 -0.006

C=C[C@H](S)OC(C)=N

Energy above the relaxed shape: 0.252 eV

atom x y z Fx Fy Fz
C1 2.132 1.167 -1.346 -2.331 0.475 -0.781
C2 0.821 1.342 -1.678 1.898 -1.227 1.883
C3 -0.301 0.762 -0.885 -0.290 -0.897 0.731
S4 -1.330 2.125 -0.257 0.488 0.330 -0.012
O5 0.236 -0.082 0.188 -0.252 0.606 -0.600
C6 -0.637 -0.956 0.771 2.186 1.233 -0.187
C7 0.012 -1.651 1.882 1.120 -1.871 -0.203
N8 -1.797 -1.040 0.366 -3.233 -1.353 -0.206
H9 2.882 1.607 -1.947 0.631 0.367 -0.515
H10 2.431 0.609 -0.500 0.094 -0.451 0.647
H11 0.516 1.906 -2.504 -0.242 0.750 -1.107
H12 -0.970 0.141 -1.491 0.266 0.097 0.078
H13 -2.395 1.398 0.044 -0.241 -0.335 0.015
H14 0.305 -0.960 2.636 0.105 0.565 0.692
H15 0.955 -2.136 1.524 -0.722 0.407 0.235
H16 -0.621 -2.446 2.292 0.092 0.377 -0.034
H17 -2.298 -1.780 0.906 0.430 0.929 -0.637

C[C@H](CCO)O[N+](=O)[O-]

Energy above the relaxed shape: 0.286 eV

atom x y z Fx Fy Fz
C1 -1.135 0.021 1.636 -4.312 -1.997 -0.947
C2 -0.380 -0.153 0.378 1.040 0.260 -0.368
C3 0.988 0.483 0.532 0.270 -0.012 -0.337
C4 1.880 0.282 -0.672 0.095 0.043 0.035
O5 2.071 -1.119 -0.829 -0.003 -0.018 -0.031
O6 -0.985 0.583 -0.723 -0.020 0.009 0.165
N7 -2.034 -0.078 -1.365 -0.072 -0.055 0.029
O8 -2.323 -1.188 -0.989 0.013 0.027 -0.022
O9 -2.524 0.575 -2.244 0.013 -0.005 0.000
H10 -2.220 -0.451 1.460 2.111 0.950 0.406
H11 -0.760 -0.553 2.444 0.718 -0.295 0.705
H12 -1.338 1.026 1.896 0.264 1.094 0.296
H13 -0.275 -1.189 0.071 -0.076 0.007 0.098
H14 0.873 1.550 0.730 -0.012 -0.017 -0.009
H15 1.463 0.033 1.406 -0.015 0.001 -0.020
H16 1.413 0.711 -1.561 -0.013 0.006 -0.014
H17 2.835 0.785 -0.506 0.010 -0.003 -0.018
H18 2.549 -1.274 -1.645 -0.014 0.006 0.031

CS(=O)(=O)CCOO

Energy above the relaxed shape: 0.976 eV

atom x y z Fx Fy Fz
C1 1.517 -0.853 -1.519 0.421 4.212 -3.855
S2 0.422 -0.896 -0.199 -0.524 0.387 -0.732
O3 -0.515 -1.906 -0.519 -0.982 -0.954 0.049
O4 1.154 -0.949 1.017 0.793 -0.094 1.063
C5 -0.377 0.660 -0.289 -1.032 1.950 -0.352
C6 -1.670 0.671 0.669 2.766 3.014 -1.924
O7 -1.333 0.194 1.873 -1.404 -2.233 2.098
O8 -0.296 0.930 2.465 1.761 -0.270 0.015
H9 2.109 -1.715 -1.607 0.560 -1.298 0.119
H10 2.229 0.082 -1.482 -1.275 -1.804 0.357
H11 0.929 -0.650 -2.577 1.179 -0.845 2.814
H12 -0.763 0.854 -1.340 0.772 -0.329 1.138
H13 0.384 1.472 0.022 -1.355 -1.305 -0.493
H14 -2.473 0.137 0.262 -0.886 -1.291 -0.355
H15 -1.989 1.728 0.722 0.128 -0.193 -0.047
H16 0.441 0.253 2.362 -0.921 1.051 0.108

C=C[C@H](C=O)S/C=C/CC(=O)O

Energy above the relaxed shape: 11.117 eV

atom x y z Fx Fy Fz
C1 -0.257 0.650 -4.042 6.072 -1.437 -7.497
C2 -1.075 1.041 -3.163 11.126 -13.293 5.512
C3 -1.004 0.052 -2.000 0.136 6.278 -0.205
C4 -2.282 -0.388 -1.607 -1.364 -6.010 3.972
O5 -2.363 -1.547 -1.057 0.118 2.598 -1.617
S6 -0.616 1.557 -0.828 0.549 -2.991 2.540
C7 -0.296 0.389 0.776 -16.235 -2.421 -12.375
C8 0.624 0.441 1.470 10.243 0.733 12.952
C9 0.645 -0.193 2.879 -0.449 -4.794 1.056
C10 2.155 -0.762 3.278 -6.690 19.495 -19.637
O11 2.984 -0.131 2.768 5.935 1.643 -2.768
O12 2.121 -1.412 4.112 1.546 -19.255 22.108
H13 0.633 -0.168 -4.082 -2.481 1.688 1.120
H14 -0.168 1.095 -5.097 -0.537 -0.089 1.651
H15 -1.695 1.570 -3.359 -13.387 11.598 -3.308
H16 -0.133 -0.535 -2.129 0.079 -1.069 0.448
H17 -3.218 0.139 -1.475 0.174 1.184 -0.916
H18 -1.272 -0.454 0.765 3.156 2.411 0.199
H19 1.162 1.301 1.616 2.146 1.894 -0.924
H20 0.212 -1.325 2.825 -0.325 2.783 0.090
H21 0.149 0.384 3.829 1.240 -1.218 -2.661
H22 3.056 -1.716 4.340 -1.053 0.271 0.263

[SiH3]COCOCC1CC1

Energy above the relaxed shape: 0.449 eV

atom x y z Fx Fy Fz
Si1 2.183 0.956 -0.542 -0.243 0.046 -0.327
C2 2.783 -0.430 0.571 -0.492 0.929 1.984
O3 1.808 -1.300 1.157 -0.310 -0.350 -0.957
C4 0.995 -1.919 0.158 -0.082 1.869 1.142
O5 0.078 -1.003 -0.408 0.344 -0.738 0.414
C6 -0.958 -0.662 0.513 -0.219 3.553 -3.237
C7 -2.088 -0.015 -0.333 -0.251 -2.149 0.135
C8 -3.054 0.955 0.324 2.231 0.055 0.152
C9 -2.055 1.389 -0.751 0.538 1.460 -0.036
H10 1.090 1.774 0.022 -0.003 -0.168 0.031
H11 3.344 1.829 -0.658 0.405 0.308 -0.002
H12 1.889 0.492 -1.907 -0.127 0.001 -0.001
H13 3.282 0.041 1.462 -0.335 -0.313 -0.863
H14 3.527 -1.000 0.077 0.890 -0.693 -0.640
H15 0.480 -2.664 0.715 -0.474 -0.905 0.154
H16 1.583 -2.289 -0.645 0.531 -0.416 -0.690
H17 -1.285 -1.464 1.044 -0.962 -2.528 1.411
H18 -0.606 0.100 1.176 0.369 0.438 0.722
H19 -2.534 -0.719 -1.064 0.295 0.442 0.603
H20 -4.071 0.879 0.077 -1.038 0.043 -0.211
H21 -2.789 1.239 1.340 -0.315 -0.037 -0.209
H22 -2.461 1.706 -1.721 0.232 -0.455 0.454
H23 -1.151 1.971 -0.463 -0.985 -0.392 -0.026